**Calculated proton affinities (isolated molecules, 298.15 K, ±0.03 eV)**

**NC(=O)C(=O)C1CCOCC1**

ion formed,atom,proton affinity (eV)
NC(=O)C(=[OH+])C1CCOCC1,O,8.339

**NC(=O)C(=O)c1ccccc1NS(=O)(=O)C1CCCCC1**

ion formed,atom,proton affinity (eV)
NC(=[OH+])C(=O)c1ccccc1NS(=O)(=O)C1CCCCC1,O,9.320
NC(=O)C(=[OH+])c1ccccc1NS(=O)(=O)C1CCCCC1,O,9.107
NC(=O)C(=O)c1ccccc1NS(=O)(=[OH+])C1CCCCC1,O,8.821